**Tautomeric equilibria (calculated, gas phase, 298.15 K, machine-learned potential, ±0.6 kcal/mol)**

tautomer A: tautomer B | ΔH (A to B) (kcal/mol) | ΔG (A to B) (kcal/mol)
C#CCNC(=O)c1cccc(C=O)c1: C#CCN=C(O)c1cccc(C=O)c1 | 12.2 | 13.0
C#CCNC(=O)c1cccc(CC)c1: C#CCN=C(O)c1cccc(CC)c1 | 12.7 | 13.4
C#CCNC(=O)c1cccc(Cl)c1: C#CCN=C(O)c1cccc(Cl)c1 | 12.1 | 13.0
C#CCNC(=O)c1cccc(N(C)C)c1: C#CCN=C(O)c1cccc(N(C)C)c1 | 13.1 | 13.9